## Conformers, computed (isolated molecules, atoms numbered as in the SMILES, hydrogens last, ±0.1 kcal/mol)

### ethylcyclobutane (CCC1CCC1)

conformer: shape; ΔE (kcal/mol)
1: C1-C2-C3-C4 173°; 0.00
2: C1-C2-C3-C4 -75°; 0.79
3: C1-C2-C3-C4 54°; 1.30
4: C1-C2-C3-C4 51°; 1.96

18
CCC1CCC1 conformer 1, 0.00 kcal/mol
C -1.3899 1.2151 1.4858
C -1.0082 -0.1653 0.9693
C -0.2677 -0.0954 -0.3471
C 0.3446 -1.3820 -0.9446
C 1.5446 -0.5351 -1.4216
C 1.1507 0.5226 -0.3679
H -2.0356 1.7289 0.7730
H -0.5027 1.8318 1.6325
H -1.9184 1.1581 2.4363
H -0.3723 -0.6722 1.7006
H -1.9036 -0.7817 0.8539
H -0.8882 0.3972 -1.1009
H 0.6417 -2.0663 -0.1485
H -0.2313 -1.9288 -1.6881
H 2.5374 -0.9741 -1.3573
H 1.3861 -0.1614 -2.4321
H 1.2576 1.5742 -0.6251
H 1.6552 0.3345 0.5817

18
CCC1CCC1 conformer 2, 0.79 kcal/mol
C 0.0779 0.5749 -2.2383
C -0.3347 0.8925 -0.8084
C 0.5744 0.2426 0.2202
C 0.3330 -1.2806 0.3811
C -0.5707 -0.9753 1.5971
C 0.0793 0.4246 1.6752
H 0.0447 -0.4979 -2.4284
H 1.0967 0.9132 -2.4295
H -0.5769 1.0607 -2.9601
H -0.3271 1.9745 -0.6536
H -1.3640 0.5635 -0.6376
H 1.6073 0.5390 0.0304
H -0.1158 -1.8034 -0.4627
H 1.2396 -1.8058 0.6778
H -1.6211 -0.9193 1.3179
H -0.4758 -1.6215 2.4664
H -0.5722 1.2761 1.8680
H 0.9053 0.4423 2.3844

18
CCC1CCC1 conformer 3, 1.30 kcal/mol
C 0.5657 -0.6808 -1.9146
C 0.7955 -1.2220 -0.5097
C 0.1965 -0.3895 0.6106
C -1.3035 -0.0121 0.6088
C -0.9129 1.3168 1.2918
C 0.5165 1.1182 0.7420
H 1.0100 0.3057 -2.0428
H -0.4958 -0.6018 -2.1460
H 1.0144 -1.3412 -2.6553
H 0.3867 -2.2340 -0.4448
H 1.8704 -1.3165 -0.3341
H 0.4241 -0.8691 1.5657
H -1.9977 -0.6743 1.1222
H -1.6644 0.1679 -0.4036
H -1.4507 2.2169 1.0040
H -0.9328 1.2204 2.3762
H 1.3585 1.4096 1.3666
H 0.6194 1.5858 -0.2369

18
CCC1CCC1 conformer 4, 1.96 kcal/mol
C 0.2572 -0.4146 -1.8201
C -0.3946 -1.2410 -0.7175
C -0.4327 -0.5873 0.6576
C -0.9989 0.8563 0.6957
C 0.4416 1.4019 0.8310
C 0.9206 -0.0286 1.1695
H 1.2976 -0.1876 -1.5889
H -0.2652 0.5292 -1.9749
H 0.2411 -0.9577 -2.7639
H -1.4199 -1.4808 -1.0116
H 0.1324 -2.1948 -0.6289
H -0.9203 -1.2745 1.3491
H -1.5752 1.1806 -0.1701
H -1.5898 1.0365 1.5921
H 0.8391 1.7582 -0.1170
H 0.6072 2.1656 1.5875
H 1.8203 -0.3849 0.6689
H 1.0395 -0.1765 2.2414

### CCCC1CCC1

conformer: shape | ΔE (kcal/mol)
1: C1-C2-C3-C4 -180°; C2-C3-C4-C5 173° | 0.00
2: C1-C2-C3-C4 -66°; C2-C3-C4-C5 -66° | 0.47
3: C1-C2-C3-C4 -179°; C2-C3-C4-C5 76° | 0.81
4: C1-C2-C3-C4 -67°; C2-C3-C4-C5 -177° | 1.01
5: C1-C2-C3-C4 -67°; C2-C3-C4-C5 -172° | 1.38

### CCCCC(=O)O

1: C1-C2-C3-C4 179°; C2-C3-C4-C5 71°; C3-C4-C5-O6 14°; C4-C5-O7-H17 -178° | 0.00
2: C1-C2-C3-C4 179°; C2-C3-C4-C5 180°; C3-C4-C5-O6 0°; C4-C5-O7-H17 -180° | 0.16
3: C1-C2-C3-C4 -63°; C2-C3-C4-C5 -68°; C3-C4-C5-O6 -18°; C4-C5-O7-H17 177° | 0.66
4: C1-C2-C3-C4 65°; C2-C3-C4-C5 176°; C3-C4-C5-O6 3°; C4-C5-O7-H17 -180° | 0.73
5: C1-C2-C3-C4 -180°; C2-C3-C4-C5 179°; C3-C4-C5-O6 -97°; C4-C5-O7-H17 -177° | 0.81

17
CCCCC(=O)O conformer 1, 0.00 kcal/mol
C 0.2682 2.4553 0.4645
C 0.0118 1.1418 -0.2584
C -0.4597 0.0496 0.6920
C -0.7381 -1.2684 -0.0107
C 0.5118 -1.9621 -0.4766
O 1.6370 -1.6984 -0.1428
O 0.2302 -2.9738 -1.3258
H 0.5920 3.2340 -0.2240
H -0.6348 2.8054 0.9655
H 1.0425 2.3341 1.2218
H 0.9240 0.8127 -0.7581
H -0.7424 1.2891 -1.0361
H -1.3716 0.3783 1.1945
H 0.2939 -0.1091 1.4648
H -1.2498 -1.9724 0.6492
H -1.3913 -1.1331 -0.8739
H 1.0761 -3.3831 -1.5458

17
CCCCC(=O)O conformer 2, 0.16 kcal/mol
C -1.8584 0.7616 -1.7587
C -0.7171 1.0276 -0.7888
C -0.2120 -0.2489 -0.1329
C 0.9422 0.0140 0.8166
C 1.4557 -1.2332 1.4770
O 1.0380 -2.3482 1.3075
O 2.4791 -0.9652 2.3182
H -2.2173 1.6818 -2.2169
H -2.6987 0.2907 -1.2484
H -1.5390 0.0913 -2.5569
H -1.0451 1.7272 -0.0158
H 0.1073 1.5152 -1.3151
H 0.1052 -0.9592 -0.8984
H -1.0244 -0.7337 0.4110
H 0.6561 0.7104 1.6077
H 1.7829 0.4815 0.2994
H 2.7454 -1.8131 2.6945

17
CCCCC(=O)O conformer 3, 0.66 kcal/mol
C -0.9593 -1.7250 0.6301
C -0.9592 -0.2462 0.9966
C -0.9149 0.6803 -0.2156
C 0.3466 0.5417 -1.0551
C 1.5811 1.0185 -0.3416
O 1.6084 1.7377 0.6225
O 2.7071 0.5641 -0.9338
H -1.0840 -2.3472 1.5147
H -0.0267 -2.0248 0.1530
H -1.7737 -1.9558 -0.0582
H -0.1164 -0.0229 1.6526
H -1.8609 -0.0186 1.5672
H -1.0004 1.7151 0.1155
H -1.7751 0.4730 -0.8557
H 0.2710 1.1435 -1.9637
H 0.5138 -0.4817 -1.3876
H 3.4427 0.9485 -0.4408

17
CCCCC(=O)O conformer 4, 0.73 kcal/mol
C 1.5157 0.5698 -1.6149
C 0.1050 1.0492 -1.2980
C -0.7072 0.0553 -0.4750
C -0.1305 -0.1701 0.9123
C -0.9769 -1.0815 1.7539
O -1.9839 -1.6387 1.4049
O -0.4690 -1.2209 2.9990
H 1.4902 -0.3995 -2.1143
H 2.0295 1.2701 -2.2716
H 2.1202 0.4642 -0.7145
H -0.4252 1.2412 -2.2319
H 0.1515 2.0045 -0.7688
H -1.7337 0.4079 -0.3743
H -0.7639 -0.9003 -0.9997
H 0.8684 -0.6075 0.8729
H -0.0224 0.7726 1.4536
H -1.0677 -1.8164 3.4664

### CCCCC(C)(C)C

1: C1-C2-C3-C4 -180°; C2-C3-C4-C5 -180°; C3-C4-C5-C6 61° | 0.00
2: C1-C2-C3-C4 65°; C2-C3-C4-C5 175°; C3-C4-C5-C6 -62° | 0.67
3: C1-C2-C3-C4 179°; C2-C3-C4-C5 -99°; C3-C4-C5-C6 54° | 1.97
4: C1-C2-C3-C4 -72°; C2-C3-C4-C5 -98°; C3-C4-C5-C6 54° | 2.67
5: C1-C2-C3-C4 -57°; C2-C3-C4-C5 -66°; C3-C4-C5-C6 -163° | 2.85

### CCCCC(F)F

1: C1-C2-C3-C4 179°; C2-C3-C4-C5 -180°; C3-C4-C5-F6 179° | 0.00
2: C1-C2-C3-C4 176°; C2-C3-C4-C5 66°; C3-C4-C5-F6 178° | 0.55
3: C1-C2-C3-C4 -59°; C2-C3-C4-C5 -60°; C3-C4-C5-F6 -59° | 1.03
4: C1-C2-C3-C4 -173°; C2-C3-C4-C5 -68°; C3-C4-C5-F6 68° | 1.36
5: C1-C2-C3-C4 62°; C2-C3-C4-C5 -92°; C3-C4-C5-F6 180° | 2.28

17
CCCCC(F)F conformer 1, 0.00 kcal/mol
C 1.2684 -1.2237 -1.8584
C 0.1572 -0.3187 -1.3486
C 0.2184 -0.1264 0.1599
C -0.8836 0.7885 0.6741
C -0.8134 0.9832 2.1607
F -1.7995 1.8239 2.5761
F -1.0108 -0.2012 2.8044
H 2.2479 -0.8039 -1.6289
H 1.2120 -2.2064 -1.3897
H 1.2081 -1.3634 -2.9364
H -0.8143 -0.7415 -1.6150
H 0.2159 0.6548 -1.8410
H 1.1943 0.2868 0.4319
H 0.1420 -1.0972 0.6533
H -1.8689 0.3829 0.4396
H -0.8108 1.7733 0.2101
H 0.1370 1.3890 2.5077

17
CCCCC(F)F conformer 2, 0.55 kcal/mol
C 0.4064 2.3922 0.1732
C -0.2398 1.0249 0.3405
C 0.7452 -0.1037 0.0599
C 0.1822 -1.4990 0.3047
C -0.9305 -1.8661 -0.6357
F -1.3521 -3.1353 -0.3808
F -0.4845 -1.8498 -1.9234
H 1.2412 2.5124 0.8641
H -0.3024 3.1969 0.3595
H 0.7938 2.5141 -0.8383
H -0.6283 0.9202 1.3566
H -1.0983 0.9497 -0.3302
H 1.6214 0.0280 0.6978
H 1.0990 -0.0321 -0.9705
H 0.9580 -2.2562 0.1872
H -0.2091 -1.5806 1.3201
H -1.8021 -1.2157 -0.5848

17
CCCCC(F)F conformer 3, 1.03 kcal/mol
C -0.1049 0.9656 -1.7347
C -0.8032 -0.2010 -1.0484
C -1.0083 0.0071 0.4510
C 0.2734 0.2231 1.2511
C 1.2327 -0.9288 1.1547
F 0.6455 -2.0726 1.6071
F 2.3144 -0.6998 1.9492
H -0.0707 0.8232 -2.8134
H 0.9219 1.0862 -1.3893
H -0.6309 1.9005 -1.5372
H -1.7814 -0.3538 -1.5064
H -0.2449 -1.1228 -1.2258
H -1.5402 -0.8496 0.8657
H -1.6497 0.8776 0.6012
H 0.8017 1.1163 0.9172
H 0.0423 0.3573 2.3082
H 1.6024 -1.1284 0.1498

17
CCCCC(F)F conformer 4, 1.36 kcal/mol
C -0.8522 -2.2602 0.2865
C -0.0055 -1.0896 -0.1911
C -0.6851 0.2430 0.1000
C -0.0027 1.4703 -0.4964
C 1.3373 1.8159 0.0962
F 2.2768 0.8801 -0.2184
F 1.2668 1.8563 1.4557
H -1.0356 -2.1941 1.3594
H -1.8207 -2.2711 -0.2149
H -0.3625 -3.2129 0.0903
H 0.1729 -1.1761 -1.2658
H 0.9727 -1.1211 0.2867
H -1.7016 0.2089 -0.2991
H -0.7835 0.3755 1.1789
H 0.1435 1.3492 -1.5714
H -0.6381 2.3463 -0.3560
H 1.7175 2.7795 -0.2405

### CCCCCCl

1: C1-C2-C3-C4 -179°; C2-C3-C4-C5 176°; C3-C4-C5-Cl6 66° | 0.00
2: C1-C2-C3-C4 180°; C2-C3-C4-C5 -180°; C3-C4-C5-Cl6 179° | 0.07
3: C1-C2-C3-C4 175°; C2-C3-C4-C5 60°; C3-C4-C5-Cl6 61° | 0.20
4: C1-C2-C3-C4 65°; C2-C3-C4-C5 178°; C3-C4-C5-Cl6 -66° | 0.57
5: C1-C2-C3-C4 -59°; C2-C3-C4-C5 -56°; C3-C4-C5-Cl6 -60° | 0.58

17
CCCCCCl conformer 1, 0.00 kcal/mol
C -2.2895 0.1753 1.1269
C -1.3848 -0.1778 -0.0441
C 0.0810 0.1094 0.2473
C 0.9842 -0.2191 -0.9311
C 2.4380 0.1349 -0.7057
Cl 3.1746 -0.8687 0.5833
H -2.0244 -0.4066 2.0097
H -3.3357 -0.0213 0.8977
H -2.1955 1.2301 1.3859
H -1.5005 -1.2357 -0.2928
H -1.6925 0.3824 -0.9308
H 0.1987 1.1663 0.5068
H 0.3994 -0.4623 1.1212
H 0.9080 -1.2795 -1.1795
H 0.6504 0.3388 -1.8114
H 3.0367 -0.0345 -1.5952
H 2.5518 1.1684 -0.3882

17
CCCCCCl conformer 2, 0.07 kcal/mol
C 1.7142 0.5661 1.8492
C 1.3149 0.2485 0.4162
C -0.1825 0.0198 0.2642
C -0.5787 -0.2934 -1.1729
C -2.0694 -0.5103 -1.3042
Cl -2.5266 -0.8591 -2.9981
H 1.2075 1.4643 2.2032
H 2.7869 0.7310 1.9371
H 1.4449 -0.2509 2.5190
H 1.6195 1.0658 -0.2417
H 1.8489 -0.6399 0.0711
H -0.4909 -0.8010 0.9182
H -0.7194 0.9089 0.6083
H -0.2770 0.5240 -1.8301
H -0.0562 -1.1873 -1.5177
H -2.4051 -1.3584 -0.7134
H -2.6311 0.3719 -1.0085

17
CCCCCCl conformer 3, 0.20 kcal/mol
C 1.7781 0.4384 -1.5724
C 0.3981 0.1967 -0.9784
C 0.3764 0.4279 0.5267
C -1.0105 0.3243 1.1501
C -1.6895 -1.0166 0.9614
Cl -0.7490 -2.3440 1.7128
H 2.5131 -0.2290 -1.1223
H 2.1050 1.4628 -1.3912
H 1.7865 0.2685 -2.6476
H 0.0878 -0.8264 -1.2005
H -0.3315 0.8561 -1.4568
H 1.0459 -0.2852 1.0118
H 0.7751 1.4228 0.7385
H -0.9542 0.5408 2.2177
H -1.6672 1.0777 0.7040
H -2.6669 -1.0370 1.4332
H -1.7971 -1.2779 -0.0869

17
CCCCCCl conformer 4, 0.57 kcal/mol
C 1.3527 -0.6091 1.6688
C 1.1714 0.6406 0.8168
C 0.4308 0.3851 -0.4917
C -1.0114 -0.0582 -0.2926
C -1.7656 -0.2684 -1.5882
Cl -1.9874 1.2646 -2.4888
H 1.8540 -1.3943 1.1011
H 0.3974 -1.0050 2.0114
H 1.9548 -0.3994 2.5514
H 2.1508 1.0639 0.5880
H 0.6340 1.4004 1.3897
H 0.4394 1.2924 -1.0968
H 0.9637 -0.3803 -1.0646
H -1.0430 -1.0082 0.2469
H -1.5461 0.6735 0.3173
H -1.2321 -0.9396 -2.2566
H -2.7635 -0.6580 -1.4122